Calculated positions (Å) and forces (eV/Å, ±0.009), one bond to hydrogen stretched or pressed. Atoms in the order of the SMILES, hydrogens last

molecule,bond,relaxed length (Å),length (Å),"force on H, away from its neighbour (eV/Å)",energy above the relaxed shape (eV)
C[C@@H](CN)OC(=O)CO,C8–H18,1.092,1.420,-4.278,0.958
N#CC[C@@H]1CCC=C1[C@H]1CO1,C6–H17,1.091,1.310,-3.858,0.519
C=CO[C@@H]([SiH3])/C=C\[N+](=O)[O-],C2–H13,1.080,0.950,6.784,0.389

# C[C@@H](CN)OC(=O)CO

20
positions, forces
C 0.547 2.022 -0.252 -0.001 0.043 -0.006
C -0.222 0.773 -0.616 0.016 -0.020 0.021
C -0.116 0.416 -2.087 0.007 -0.023 0.004
N -0.856 -0.761 -2.509 0.025 0.000 0.007
O 0.332 -0.364 0.100 0.004 0.031 0.047
C -0.066 -0.526 1.360 -0.064 -0.338 -0.301
O -0.848 0.185 1.942 -0.032 0.031 0.100
C 0.576 -1.729 2.005 -1.036 -2.812 -1.387
O 0.149 -1.866 3.331 0.259 -0.062 -0.522
H 0.466 2.227 0.813 0.004 0.003 -0.002
H 1.598 1.911 -0.517 -0.006 -0.006 -0.003
H 0.141 2.875 -0.796 0.009 -0.015 0.007
H -1.268 0.864 -0.321 -0.006 0.005 0.003
H -0.461 1.274 -2.665 -0.002 0.008 -0.006
H 0.937 0.268 -2.333 -0.011 0.007 0.005
H -1.846 -0.639 -2.341 -0.014 0.003 0.003
H -0.561 -1.564 -1.970 0.000 0.003 -0.002
H 0.237 -2.877 1.241 1.040 3.504 2.225
H 1.660 -1.607 1.956 -0.086 -0.361 -0.138
H -0.476 -1.147 3.485 -0.104 0.003 -0.056

# N#CC[C@@H]1CCC=C1[C@H]1CO1

22
positions, forces
N 1.521 -2.483 1.550 -0.042 -0.008 -0.022
C 0.716 -2.193 0.772 0.040 -0.027 0.048
C -0.278 -1.805 -0.229 -0.019 0.011 0.002
C -0.041 -0.377 -0.756 -0.010 -0.031 0.022
C 1.396 -0.153 -1.270 0.071 -0.103 0.110
C 2.146 0.575 -0.135 1.748 -2.034 1.812
C 1.030 1.136 0.698 0.192 -0.133 0.041
C -0.165 0.654 0.343 0.004 -0.029 -0.020
C -1.445 1.032 0.965 -0.023 0.010 -0.011
C -2.673 1.204 0.182 -0.021 0.013 0.026
O -2.484 0.036 0.980 0.013 0.014 -0.019
H -0.219 -2.516 -1.053 0.002 -0.007 -0.008
H -1.268 -1.879 0.218 0.009 0.009 -0.009
H -0.775 -0.220 -1.549 0.011 0.008 0.005
H 1.877 -1.087 -1.559 -0.008 0.006 -0.015
H 1.362 0.488 -2.150 0.025 0.031 0.007
H 2.878 -0.245 0.577 -2.136 2.445 -2.084
H 2.807 1.352 -0.518 0.115 -0.153 0.127
H 1.187 1.833 1.510 0.013 -0.004 -0.006
H -1.367 1.591 1.890 0.003 0.001 0.003
H -2.650 1.037 -0.888 0.005 -0.007 0.005
H -3.434 1.885 0.542 0.010 -0.014 -0.013

# C=CO[C@@H]([SiH3])/C=C\[N+](=O)[O-]

19
positions, forces
C -1.869 -0.445 -1.839 0.122 0.026 0.047
C -2.381 0.006 -0.694 6.453 -0.288 -1.182
O -1.707 0.469 0.394 0.174 0.016 0.027
C -0.281 0.494 0.284 -0.058 0.019 0.020
Si 0.291 1.576 1.745 0.015 0.010 -0.004
C 0.265 -0.886 0.399 0.023 -0.030 -0.007
C 1.473 -1.367 0.097 -0.011 0.013 0.011
N 2.518 -0.575 -0.510 -0.046 -0.002 0.000
O 2.304 0.611 -0.740 0.002 0.016 0.004
O 3.564 -1.158 -0.762 0.043 -0.020 -0.007
H -2.552 -0.772 -2.606 -0.023 -0.006 -0.019
H -0.812 -0.498 -2.044 -0.002 -0.013 -0.021
H -3.317 0.042 -0.536 -6.685 0.254 1.124
H 0.021 0.976 -0.646 0.002 -0.003 0.003
H -0.170 2.954 1.507 0.000 0.002 0.000
H -0.334 1.028 2.962 -0.005 -0.002 0.007
H 1.756 1.521 1.862 -0.002 -0.003 0.000
H -0.420 -1.598 0.844 0.002 0.005 0.000
H 1.781 -2.386 0.261 -0.002 0.006 0.000